**Computed bond dissociation enthalpy by substituent (gas phase, 298.15 K, ±2 kJ/mol)**

| substituent | molecule | product | bond dissociation enthalpy (kJ/mol) |
| --- | --- | --- | --- |
| benzyl | O=C(O)N1CCN(Cc2ccccc2)CC1 | O=C(O)N1[CH]CN(Cc2ccccc2)CC1 + [H] | 396 |
| formyl | O=CN1CCN(C(=O)O)CC1 | O=CN1C[CH]N(C(=O)O)CC1 + [H] | 397 |
| trifluoromethyl | O=C(O)N1CCN(C(F)(F)F)CC1 | O=C(O)N1[CH]CN(C(F)(F)F)CC1 + [H] | 397 |
| carboxy | O=C(O)N1CCN(C(=O)O)CC1 | O=C(O)N1[CH]CN(C(=O)O)CC1 + [H] | 397 |
| acetyl | CC(=O)N1CCN(C(=O)O)CC1 | CC(=O)N1C[CH]N(C(=O)O)CC1 + [H] | 397 |
| bromo | O=C(O)N1CCN(Br)CC1 | O=C(O)N1[CH]CN(Br)CC1 + [H] | 398 |
| acetoxy | CC(=O)ON1CCN(C(=O)O)CC1 | CC(=O)ON1C[CH]N(C(=O)O)CC1 + [H] | 398 |
| methylthio | CSN1CCN(C(=O)O)CC1 | CSN1C[CH]N(C(=O)O)CC1 + [H] | 399 |